Bond lengths and angles, computed (gas phase, atoms numbered as in the SMILES, hydrogens last):

OC(O)CC1CCC1

bond   length (Å)
O1-C2  1.405
C2-O3  1.408
C2-C4  1.512
C4-C5  1.512
C5-C6  1.548
C6-C7  1.544
C7-C8  1.544
C8-C5  1.545

angle     value (degrees)
O1-C2-O3  111.1
O1-C2-C4  112.6
O3-C2-C4  107.2
C2-C4-C5  113.1
C4-C5-C6  118.7
C4-C5-C8  118.5
C6-C5-C8  88.0
C5-C6-C7  88.2
C6-C7-C8  88.1
C7-C8-C5  88.3

OC(O)C[C@@H]1CO1

bond   length (Å)
O1-C2  1.397
C2-O3  1.411
C2-C4  1.520
C4-C5  1.501
C5-C6  1.460
C6-O7  1.432
O7-C5  1.443

angle     value (degrees)
O1-C2-O3  111.7
O1-C2-C4  112.6
O3-C2-C4  106.6
C2-C4-C5  111.5
C4-C5-C6  121.6
C4-C5-O7  115.2
C6-C5-O7  59.1
C5-C6-O7  59.9
C6-O7-C5  61.0

OC(O)CS

bond   length (Å)
O1-C2  1.393
C2-O3  1.409
C2-C4  1.518
C4-S5  1.811

angle     value (degrees)
O1-C2-O3  111.8
O1-C2-C4  113.0
O3-C2-C4  106.5
C2-C4-S5  112.4

OC(O)Cc1ccc(F)cc1

bond     length (Å)
O1-C2    1.399
C2-O3    1.408
C2-C4    1.525
C4-C5    1.504
C5:C6    1.395
C6:C7    1.393
C7:C8    1.381
C8-F9    1.344
C8:C10   1.384
C10:C11  1.389
C11:C5   1.397

angle       value (degrees)
O1-C2-O3    111.4
O1-C2-C4    112.9
O3-C2-C4    107.1
C2-C4-C5    112.4
C4-C5-C6    120.4
C4-C5-C11   121.0
C6-C5-C11   118.5
C5-C6-C7    121.3
C6-C7-C8    118.3
C7-C8-F9    118.9
C7-C8-C10   122.2
F9-C8-C10   118.8
C8-C10-C11  118.6
C10-C11-C5  121.1